## Conformers of C[P@](CCl)[C@]1([N+](=O)[O-])[C@@H](O)C[C@@]1(N)F, computed (isolated molecules, atoms numbered as in the SMILES, hydrogens last, ±0.1 kcal/mol)

| conformer | shape | relative energy (kcal/mol) |
| --- | --- | --- |
| 1 | C1-P2-C3-Cl4 -57°; C1-P2-C5-N6 144°; P2-C5-N6-O7 32°; C5-C9-O10-H21 48°; C11-C12-N13-H24 63°; hydrogen bond O10-H···O8 1.98 Å | 0.00 |
| 2 | C1-P2-C3-Cl4 85°; C1-P2-C5-N6 47°; P2-C5-N6-O7 52°; C5-C9-O10-H21 51°; C11-C12-N13-H24 -173°; hydrogen bond O10-H···O8 1.94 Å | 1.50 |
| 3 | C1-P2-C3-Cl4 70°; C1-P2-C5-N6 168°; P2-C5-N6-O7 -101°; C5-C9-O10-H21 -57°; C11-C12-N13-H24 65°; hydrogen bond O10-H···O7 2.04 Å | 1.80 |